Geometry (calculated, gas phase, Å, at the energy minimum)

O=C(O)CC(=O)OC(F)F, C4H4F2O4:

Rotational constants (GHz): 2.809, 0.695, 0.624

14
O=C(O)CC(=O)OC(F)F C4H4F2O4
O 1.1551 -1.7582 0.0326
C 1.6415 -0.7487 0.4608
O 2.7527 -0.7142 1.2147
C 1.1126 0.6448 0.2235
C -0.1554 0.5832 -0.5779
O -0.2492 0.7675 -1.7551
O -1.2071 0.2729 0.2301
C -2.4162 0.0729 -0.4225
F -3.1613 -0.6714 0.3932
F -3.0311 1.2516 -0.5855
H 3.0477 -1.6286 1.3138
H 1.8568 1.2140 -0.3277
H 0.9420 1.1248 1.1850
H -2.2881 -0.4105 -1.3850

O=C(O)CC(=O)OC1CCC1, C7H10O4:

Rotational constants (GHz): 3.349, 0.483, 0.454

21
O=C(O)CC(=O)OC1CCC1 C7H10O4
O -0.9950 -1.1480 4.4055
C -1.0463 -1.3688 3.2285
O -2.1121 -1.9251 2.6535
C 0.1484 -1.0675 2.3297
C -0.1406 -0.8734 0.8663
O -1.0544 -1.4078 0.2711
O 0.7383 -0.0666 0.2893
C 0.5485 0.1465 -1.1208
C 1.5414 1.1307 -1.7309
C 0.3729 1.6500 -2.6042
C -0.6052 1.0496 -1.5657
H -1.9694 -1.9538 1.6878
H 0.6782 -0.2115 2.7338
H 0.8204 -1.9258 2.4086
H 0.5312 -0.8195 -1.6212
H 2.4274 0.7308 -2.2154
H 1.8286 1.8723 -0.9877
H 0.3188 1.1246 -3.5549
H 0.3207 2.7193 -2.7826
H -0.8345 1.7728 -0.7840
H -1.5173 0.5710 -1.9069

O=C(O)CC(=O)OF, C3H3FO4:

Rotational constants (GHz): 4.782, 1.112, 1.077

11
O=C(O)CC(=O)OF C3H3FO4
O 0.6643 -0.8334 -1.4869
C 0.4760 0.2777 -1.0810
O 0.8223 1.3926 -1.7462
C -0.1595 0.6311 0.2423
C -0.7525 -0.5972 0.8858
O -1.8284 -1.0602 0.7079
O 0.2027 -1.0873 1.7448
F -0.3008 -2.2721 2.3450
H 1.2359 1.1072 -2.5711
H 0.5979 1.0901 0.8760
H -0.9579 1.3513 0.0835